Calculated positions (Å) and forces (kcal/mol/Å, ±0.2), one bond to hydrogen stretched or pressed. Atoms in the order of the SMILES, hydrogens last

molecule	bond	relaxed length (Å)	length (Å)	force on H, away from its neighbour (kcal/mol/Å)	energy above the relaxed shape (kcal/mol)
CC(=O)O[C@@H]1CC[C@@H](CN)CC1	C6–H17	1.094	1.421	-99.4	22.1

CC(=O)O[C@@H]1CC[C@@H](CN)CC1:

atom x y z Fx Fy Fz
C1 -3.768 -2.265 -1.751 -0.5 0.0 0.7
C2 -3.002 -1.516 -0.700 -0.5 -0.7 -0.9
O3 -3.477 -1.046 0.303 0.3 0.4 0.2
O4 -1.701 -1.437 -1.026 0.6 -0.3 1.8
C5 -0.852 -0.722 -0.102 2.3 1.5 -10.9
C6 -0.954 0.772 -0.344 18.6 13.5 -72.8
C7 0.028 1.524 0.549 2.3 1.2 -8.0
C8 1.459 1.035 0.349 0.9 0.0 -0.1
C9 2.421 1.797 1.247 -0.1 -0.3 0.6
N10 3.807 1.420 0.974 -0.2 -0.1 0.2
C11 1.534 -0.472 0.580 -0.2 0.2 0.3
C12 0.559 -1.225 -0.319 0.4 -1.4 -0.2
H13 -4.810 -2.332 -1.459 0.4 0.0 0.0
H14 -3.679 -1.749 -2.704 0.2 0.3 -0.4
H15 -3.347 -3.261 -1.875 0.1 0.1 0.1
H16 -1.188 -0.953 0.911 -0.5 2.0 0.3
H17 -0.648 1.022 -1.709 -21.9 -18.1 95.3
H18 -1.977 1.102 -0.163 0.9 1.8 -7.0
H19 -0.037 2.596 0.354 -0.3 -0.3 0.1
H20 -0.251 1.378 1.598 -1.6 -1.1 -0.2
H21 1.742 1.233 -0.694 -0.6 0.2 0.3
H22 2.234 2.872 1.133 0.0 0.1 0.0
H23 2.205 1.544 2.288 0.2 0.1 0.2
H24 4.432 1.868 1.630 -0.1 -0.1 0.1
H25 4.077 1.743 0.055 0.1 0.2 -0.5
H26 2.553 -0.823 0.421 -0.1 0.1 -0.1
H27 1.291 -0.672 1.629 0.2 -0.1 0.2
H28 0.599 -2.298 -0.126 -0.1 0.4 0.4
H29 0.825 -1.074 -1.368 -0.6 0.2 0.4